**Computed acidities of CC(C)(C)C1CCCC(CN)N1 (isolated molecules, 298.15 K, ±2 kJ/mol)**

ion formed: atom; deprotonation enthalpy (kJ/mol)
CC(C)(C)C1CCCC(CN)[N-]1: N; 1586.6
CC(C)(C)C1CCCC(C[NH-])N1: N; 1629.3